Calculated bond strengths (isolated molecules, 298.15 K, ±0.5 kcal/mol)

CN(C)COC(=N)CS:

bond	radicals formed	bond dissociation enthalpy (kcal/mol)
C-N	methyl radical, [CH3] + C[N]COC(=N)CS	81.6
C-N	C[N]C + [CH2]OC(=N)CS	83.5
C-O	[CH2]N(C)C + N=C([O])CS	76.9
C-O	CN(C)C[O] + N=[C]CS	99.3
C-C	CN(C)CO[C]=N + [CH2]S	86.4
C-S	[CH2]C(=N)OCN(C)C + sulfanyl radical, [SH]	68.7
C-H	[CH2]N(C)COC(=N)CS + hydrogen atom, [H]	93.6
C-H	CN(C)[CH]OC(=N)CS + hydrogen atom, [H]	98.9
N-H	CN(C)COC(=[N])CS + hydrogen atom, [H]	100.6
C-H	CN(C)COC(=N)[CH]S + hydrogen atom, [H]	88.9
S-H	CN(C)COC(=N)C[S] + hydrogen atom, [H]	87.2

COC(=N)CB(O)O:

bond	radicals formed	bond dissociation enthalpy (kcal/mol)
C-O	methyl radical, [CH3] + N=C([O])CB(O)O	77.3
C-O	methoxy radical, C[O] + N=[C]CB(O)O	96.5
C-C	CO[C]=N + [CH2]B(O)O	93.6
C-B	[CH2]C(=N)OC + O[B]O	101.1
B-O	COC(=N)C[B]O + hydroxyl radical, [OH]	150.6
C-H	[CH2]OC(=N)CB(O)O + hydrogen atom, [H]	99.4
N-H	COC(=[N])CB(O)O + hydrogen atom, [H]	98.3
C-H	COC(=N)[CH]B(O)O + hydrogen atom, [H]	91.4
O-H	COC(=N)CB([O])O + hydrogen atom, [H]	115.9

COC(=N)CBr:

bond	radicals formed	bond dissociation enthalpy (kcal/mol)
C-O	methyl radical, [CH3] + N=C([O])CBr	81.0
C-O	methoxy radical, C[O] + N=[C]CBr	100.0
C-C	CO[C]=N + [CH2]Br	92.6
C-Br	[CH2]C(=N)OC + bromine atom, [Br]	63.1
C-H	[CH2]OC(=N)CBr + hydrogen atom, [H]	99.5
N-H	COC(=[N])CBr + hydrogen atom, [H]	100.2
C-H	COC(=N)[CH]Br + hydrogen atom, [H]	92.9

COC(=N)CC(=O)O:

bond	radicals formed	bond dissociation enthalpy (kcal/mol)
C-O	methyl radical, [CH3] + N=C([O])CC(=O)O	79.5
C-O	methoxy radical, C[O] + N=[C]CC(=O)O	99.3
C-C	CO[C]=N + [CH2]C(=O)O	89.5
C-C	[CH2]C(=N)OC + O=[C]O	85.6
C-O	COC(=N)C[C]=O + hydroxyl radical, [OH]	109.9
C-H	[CH2]OC(=N)CC(=O)O + hydrogen atom, [H]	99.2
N-H	COC(=[N])CC(=O)O + hydrogen atom, [H]	100.0
C-H	COC(=N)[CH]C(=O)O + hydrogen atom, [H]	90.6
O-H	COC(=N)CC([O])=O + hydrogen atom, [H]	111.1